# Deprotonation enthalpies, calculated (isolated molecules, 298.15 K, machine-learned potential, ±0.5 kcal/mol)

## CC(=O)c1ccc(C)s1

ion formed,atom,deprotonation enthalpy (kcal/mol)
[CH2-]C(=O)c1ccc(C)s1,C,362.6

## NNc1nnn[nH]1

ion formed,atom,deprotonation enthalpy (kcal/mol)
NNc1nnn[n-]1,N,330.0
N[N-]c1nnn[nH]1,N,347.6
[NH-]Nc1nnn[nH]1,N,362.6